# Deprotonation enthalpies, calculated (gas phase, 298.15 K, ±0.5 kcal/mol)

## C#CCCSCCC(C)=O

ion formed: atom; deprotonation enthalpy (kcal/mol)
C#CCCSC[CH-]C(C)=O: C; 351.9
C#CCCSCCC([CH2-])=O: C; 358.3
[C-]#CCCSCCC(C)=O: C; 366.9

## CSCNS(=O)(=O)c1cccc(C(N)=O)c1

CSC[N-]S(=O)(=O)c1cccc(C(N)=O)c1: N; 333.0
CSCNS(=O)(=O)c1cccc(C([NH-])=O)c1: N; 343.7

## Oc1ccc(O)o1

[O-]c1ccc(O)o1: O; 339.3

## N#CCC(=O)SCc1ccncc1

N#C[CH-]C(=O)SCc1ccncc1: C; 325.8

## COCNC(=O)NCOC

COC[N-]C(=O)NCOC: N; 355.8